Calculated bond strengths (isolated molecules, 298.15 K, from a machine-learned potential, ±0.5 kcal/mol)

**CCCC(=O)CC#N**

bond: radicals formed, bond dissociation enthalpy (kcal/mol)
C-C: CCC[C]=O + [CH2]C#N, 74.9
C-C: [CH2]C + [CH2]C(=O)CC#N, 83.1
C-C: [CH2]CC + N#CC[C]=O, 86.8
C-H: CCCC(=O)[CH]C#N + [H], 89.3
C-C: [CH3] + [CH2]CC(=O)CC#N, 89.7
C-H: CC[CH]C(=O)CC#N + [H], 90.9
C-H: C[CH]CC(=O)CC#N + [H], 98.9
C-H: [CH2]CCC(=O)CC#N + [H], 101.7
C-C: [CH2]C(=O)CCC + [C]#N, 113.0

**CCCC(=O)CC(N)=O**

C-C: CCC[C]=O + [CH2]C(N)=O, 81.3
C-C: [CH2]C(=O)CCC + N[C]=O, 82.6
C-C: [CH2]C + [CH2]C(=O)CC(N)=O, 83.3
C-C: [CH2]CC + NC(=O)C[C]=O, 85.6
C-C: [CH3] + [CH2]CC(=O)CC(N)=O, 89.4
C-H: CC[CH]C(=O)CC(N)=O + [H], 91.1
C-H: CCCC(=O)[CH]C(N)=O + [H], 91.6
C-H: C[CH]CC(=O)CC(N)=O + [H], 98.6
C-N: CCCC(=O)C[C]=O + [NH2], 100.9
C-H: [CH2]CCC(=O)CC(N)=O + [H], 101.5
N-H: CCCC(=O)CC([NH])=O + [H], 114.0

**CCCC(=O)CC1CC1**

C-C: CCC[C]=O + [CH2]C1CC1, 80.5
C-C: [CH2]C + [CH2]C(=O)CC1CC1, 83.6
C-C: [CH2]CC + O=[C]CC1CC1, 83.7
C-H: CCCC(=O)[CH]C1CC1 + [H], 88.2
C-C: [CH3] + [CH2]CC(=O)CC1CC1, 89.5
C-H: CC[CH]C(=O)CC1CC1 + [H], 92.0
C-C: [CH2]C(=O)CCC + [CH]1CC1, 92.6
C-H: C[CH]CC(=O)CC1CC1 + [H], 99.2
C-H: [CH2]CCC(=O)CC1CC1 + [H], 101.7
C-H: CCCC(=O)C[C]1CC1 + [H], 106.5
C-H: CCCC(=O)CC1[CH]C1 + [H], 108.7

**CCCC(=O)CC=O**

C-C: CCC[C]=O + [CH2]C=O, 75.1
C-C: [CH2]C(=O)CCC + [CH]=O, 76.3
C-C: [CH2]C + [CH2]C(=O)CC=O, 83.2
C-C: [CH2]CC + O=[C]CC=O, 84.7
C-H: CCCC(=O)C[C]=O + [H], 89.1
C-C: [CH3] + [CH2]CC(=O)CC=O, 89.5
C-H: CCCC(=O)[CH]C=O + [H], 89.7
C-H: CC[CH]C(=O)CC=O + [H], 91.2
C-H: C[CH]CC(=O)CC=O + [H], 98.6
C-H: [CH2]CCC(=O)CC=O + [H], 101.4

**CCCC(=O)CCN**

C-C: [CH2]C(=O)CCC + [CH2]N, 78.3
C-C: [CH2]C + [CH2]C(=O)CCN, 83.5
C-C: [CH2]CC + NCC[C]=O, 84.5
C-C: CCC[C]=O + [CH2]CN, 85.5
C-N: [CH2]CC(=O)CCC + [NH2], 86.9
C-C: [CH3] + [CH2]CC(=O)CCN, 89.5
C-H: CC[CH]C(=O)CCN + [H], 92.1
C-H: CCCC(=O)C[CH]N + [H], 92.1
C-H: CCCC(=O)[CH]CN + [H], 94.6
C-H: C[CH]CC(=O)CCN + [H], 98.9
N-H: CCCC(=O)CC[NH] + [H], 100.9
C-H: [CH2]CCC(=O)CCN + [H], 101.6

**CCCC(=O)CN=[N+]=[N-]**

C-N: [CH2]C(=O)CCC + [N]=[N+]=[N-], 64.9
C-C: CCC[C]=O + [CH2]N=[N+]=[N-], 73.7
C-H: CCCC(=O)[CH]N=[N+]=[N-] + [H], 80.5
C-C: [CH2]C + [CH2]C(=O)CN=[N+]=[N-], 83.9
C-C: [CH2]CC + [N-]=[N+]=NC[C]=O, 84.6
C-C: [CH3] + [CH2]CC(=O)CN=[N+]=[N-], 89.9
C-H: CC[CH]C(=O)CN=[N+]=[N-] + [H], 91.8
C-H: C[CH]CC(=O)CN=[N+]=[N-] + [H], 98.8
C-H: [CH2]CCC(=O)CN=[N+]=[N-] + [H], 101.7

**CCCC(=O)COC**

C-O: [CH2]C(=O)CCC + C[O], 78.4
C-C: CCC[C]=O + [CH2]OC, 78.9
C-C: [CH2]C + [CH2]C(=O)COC, 82.6
C-O: CCCC(=O)C[O] + [CH3], 82.9
C-C: [CH2]CC + COC[C]=O, 84.0
C-H: CCCC(=O)[CH]OC + [H], 84.3
C-C: [CH3] + [CH2]CC(=O)COC, 89.3
C-H: CC[CH]C(=O)COC + [H], 91.1
C-H: [CH2]OCC(=O)CCC + [H], 96.8
C-H: C[CH]CC(=O)COC + [H], 98.8
C-H: [CH2]CCC(=O)COC + [H], 101.4

**CCCC(=O)CS**

C-S: [CH2]C(=O)CCC + [SH], 68.7
C-C: CCC[C]=O + [CH2]S, 77.1
C-H: CCCC(=O)[CH]S + [H], 81.9
C-C: [CH2]C + [CH2]C(=O)CS, 83.6
C-C: [CH2]CC + O=[C]CS, 84.7
S-H: CCCC(=O)C[S] + [H], 87.7
C-C: [CH3] + [CH2]CC(=O)CS, 89.8
C-H: CC[CH]C(=O)CS + [H], 91.8
C-H: C[CH]CC(=O)CS + [H], 98.9
C-H: [CH2]CCC(=O)CS + [H], 101.7